**Acidities, calculated (gas phase, 298.15 K, ±0.5 kcal/mol)**

**CCN1CC(F)CC1=O**

ion formed: atom; deprotonation enthalpy (kcal/mol)
CCN1CC(F)[CH-]C1=O: C; 361.9

**C=C(C)C(=O)CCC(=O)CC(C)=O**

C=C(C)C(=O)CCC(=O)[CH-]C(C)=O: C; 338.3
C=C(C)C(=O)C[CH-]C(=O)CC(C)=O: C; 347.6
C=C(C)C(=O)[CH-]CC(=O)CC(C)=O: C; 348.1
C=C(C)C(=O)CCC(=O)CC([CH2-])=O: C; 358.4

**OCC(O)c1ccccc1**

[O-]C(CO)c1ccccc1: O; 356.6
[O-]CC(O)c1ccccc1: O; 358.7

**N#CC(Br)CC1CC1**

N#C[C-](Br)CC1CC1: C; 360.2

**CS(=O)(=O)OCCCl**

[CH2-]S(=O)(=O)OCCCl: C; 357.7

**CC(C)(C)C1CN=NN1**

CC(C)(C)C1CN=N[N-]1: N; 357.0

**COC(CC#N)(Cc1cccs1)OC**

COC([CH-]C#N)(Cc1cccs1)OC: C; 363.4